# Computed conformers (isolated molecules, atoms numbered as in the SMILES, hydrogens last, machine-learned potential, ±0.004 eV)

## O=C(N[C@H]1CS1)c1ccccc1

conformer	shape	ΔE (eV)
1	O1-C2-N3-C4 -5°; C2-N3-C4-C5 98°; O1-C2-C7-C8 19°	0.000
2	O1-C2-N3-C4 -170°; C2-N3-C4-C5 168°; O1-C2-C7-C8 38°	0.110
3	O1-C2-N3-C4 146°; C2-N3-C4-C5 -173°; O1-C2-C7-C8 136°	0.126
4	O1-C2-N3-C4 -158°; C2-N3-C4-C5 41°; O1-C2-C7-C8 -140°	0.152

## C=CCSC(=O)CBr

conformer	shape	ΔE (eV)
1	C1-C2-C3-S4 -117°; C2-C3-S4-C5 -81°; C3-S4-C5-O6 -3°; S4-C5-C7-Br8 -96°	0.000
2	C1-C2-C3-S4 115°; C2-C3-S4-C5 80°; C3-S4-C5-O6 -2°; S4-C5-C7-Br8 -95°	0.004
3	C1-C2-C3-S4 -115°; C2-C3-S4-C5 -142°; C3-S4-C5-O6 3°; S4-C5-C7-Br8 90°	0.028

## O=C[C@H]1C[C@H]1NC[C@H]1CCc2nsnc21

conformer	shape	ΔE (eV)
1	O1-C2-C3-C4 -20°; C4-C5-N6-C7 153°; C5-N6-C7-C8 -178°; N6-C7-C8-C9 -51°; hydrogen bond N6-H···O1 2.16 Å	0.000
2	O1-C2-C3-C4 -26°; C4-C5-N6-C7 178°; C5-N6-C7-C8 -72°; N6-C7-C8-C9 -57°; hydrogen bond N6-H···O1 2.21 Å	0.002
3	O1-C2-C3-C4 150°; C4-C5-N6-C7 155°; C5-N6-C7-C8 177°; N6-C7-C8-C9 177°	0.014
4	O1-C2-C3-C4 149°; C4-C5-N6-C7 154°; C5-N6-C7-C8 174°; N6-C7-C8-C9 178°	0.045
5	O1-C2-C3-C4 153°; C4-C5-N6-C7 158°; C5-N6-C7-C8 -173°; N6-C7-C8-C9 64°	0.085

## O=C[C@H]1C[C@@H]1NC[C@H]1CCc2nsnc21

conformer	shape	ΔE (eV)
1	O1-C2-C3-C4 -30°; C4-C5-N6-C7 85°; C5-N6-C7-C8 177°; N6-C7-C8-C9 177°	0.000
2	O1-C2-C3-C4 -23°; C4-C5-N6-C7 -145°; C5-N6-C7-C8 175°; N6-C7-C8-C9 177°	0.007
3	O1-C2-C3-C4 -31°; C4-C5-N6-C7 -155°; C5-N6-C7-C8 -67°; N6-C7-C8-C9 -178°	0.011
4	O1-C2-C3-C4 -29°; C4-C5-N6-C7 -160°; C5-N6-C7-C8 175°; N6-C7-C8-C9 -58°	0.028
5	O1-C2-C3-C4 -30°; C4-C5-N6-C7 84°; C5-N6-C7-C8 175°; N6-C7-C8-C9 179°	0.030

## NCc1c[nH]c(Cc2ccccc2)n1

conformer	shape	ΔE (eV)
1	H15-N1-C2-C3 56°; N1-C2-C3-C4 120°; N5-C6-C7-C8 -21°; C6-C7-C8-C9 -73°	0.000
2	H15-N1-C2-C3 -56°; N1-C2-C3-C4 -118°; N5-C6-C7-C8 -1°; C6-C7-C8-C9 -81°	0.001
3	H15-N1-C2-C3 -60°; N1-C2-C3-C4 119°; N5-C6-C7-C8 -33°; C6-C7-C8-C9 113°	0.002
4	H15-N1-C2-C3 70°; N1-C2-C3-C4 15°; N5-C6-C7-C8 30°; C6-C7-C8-C9 -105°	0.030
5	H15-N1-C2-C3 52°; N1-C2-C3-C4 117°; N5-C6-C7-C8 -32°; C6-C7-C8-C9 -76°	0.033

## CC(=O)c1nnc(P(C)C)n1C(F)(F)F

conformer	shape	ΔE (eV)
1	C1-C2-C4-N5 11°; N6-C7-P8-C9 110°; C7-N11-C12-F13 -127°	0.000
2	C1-C2-C4-N5 0°; N6-C7-P8-C9 -51°; C7-N11-C12-F13 -119°	0.097